**Reaction thermochemistry, computed (isolated molecules, 298.15 K, ±0.6 kcal/mol)**

reaction: heat of reaction (kcal/mol) | Gibbs energy of reaction (kcal/mol)
- COC(=O)[SiH2]C + chlorine (ClCl) ⇌ C[SiH2]C(=O)OCCl + hydrogen chloride (Cl): -26.6 | -26.3
- COC(=O)[SiH2]C + chlorine (ClCl) ⇌ COC(=O)[SiH2]CCl + hydrogen chloride (Cl): -23.4 | -23.1
- COC(=O)[SiH2]C + water (O) ⇌ methanol (CO) + C[SiH2]C(=O)O: 5.0 | 3.8
- NCCC=CCBr + methane (C) ⇌ CCC=CCBr + methylamine (CN): 5.4 | 3.2
- NCCC=CCBr + hydrogen bromide (Br) ⇌ NCCCC(Br)CBr: -16.6 | -5.3
- NCCC=CCBr + water (O) ⇌ NCCC(O)CCBr: -9.6 | 2.3
- NCCC=CCBr + hydrogen ([H][H]) ⇌ NCCCCCBr: -27.2 | -18.8
- C#CC(O)C(=O)C[N+](=O)[O-] ⇌ C#CC(=O)C(=O)C[N+](=O)[O-] + hydrogen ([H][H]): 20.8 | 12.0
- C#CC(O)C(=O)C[N+](=O)[O-] + water (O) ⇌ C#CC(O)C(O)(O)C[N+](=O)[O-]: -13.4 | -1.0
- C#CC(O)C(=O)C[N+](=O)[O-] + hydrogen cyanide (C#N) ⇌ C#CC(O)C(O)(C#N)C[N+](=O)[O-]: -14.6 | -2.6
- FC(F)(F)c1cocc1C(F)(F)F + methane (C) ⇌ Cc1cocc1C(F)(F)F + fluoroform (FC(F)F): 0.9 | -1.6
- FC(F)(F)c1cocc1C(F)(F)F + nitric acid (O[N+](=O)[O-]) ⇌ O=[N+]([O-])c1occ(C(F)(F)F)c1C(F)(F)F + water (O): -16.6 | -15.1
- FC(F)(F)c1cocc1C(F)(F)F + chlorine (ClCl) ⇌ FC(F)(F)c1coc(Cl)c1C(F)(F)F + hydrogen chloride (Cl): -23.4 | -23.2
- CSC(=O)CC(=O)C(C)(C)C + methane (C) ⇌ CCC(=O)C(C)(C)C + CSC=O: 7.2 | 4.6
- CSC(=O)CC(=O)C(C)(C)C + chlorine (ClCl) ⇌ CSC(=O)CC(=O)C(C)(C)CCl + hydrogen chloride (Cl): -29.0 | -28.2
- CSC(=O)CC(=O)C(C)(C)C + methanol (CO) ⇌ COC(O)(CC(=O)SC)C(C)(C)C: -10.3 | 3.5
- CSC(=O)CC(=O)C(C)(C)C + hydrogen ([H][H]) ⇌ CSC(=O)CC(O)C(C)(C)C: -18.6 | -9.6
- NCCS(=O)(=O)NCCl + water (O) ⇌ NCCS(=O)(=O)NCO + hydrogen chloride (Cl): 4.6 | 4.2
- NCCS(=O)(=O)NCCl + chlorine (ClCl) ⇌ NCCS(=O)(=O)NC(Cl)Cl + hydrogen chloride (Cl): -21.4 | -21.2
- NCCS(=O)(=O)NCCl + methane (C) ⇌ ethylamine (CCN) + CS(=O)(=O)NCCl: 6.8 | 3.7
- NCCS(=O)(=O)NCCl + methane (C) ⇌ CCS(=O)(=O)NCCl + methylamine (CN): 7.2 | 4.4
- c1cnc2ccoc2c1 + nitric acid (O[N+](=O)[O-]) ⇌ O=[N+]([O-])c1ccc2occc2n1 + water (O): -28.8 | -27.5
- c1cnc2ccoc2c1 + chlorine (ClCl) ⇌ Clc1coc2cccnc12 + hydrogen chloride (Cl): -25.0 | -24.6
- c1cnc2ccoc2c1 + chlorine (ClCl) ⇌ Clc1ccnc2ccoc12 + hydrogen chloride (Cl): -27.6 | -27.1
- c1cnc2ccoc2c1 + nitric acid (O[N+](=O)[O-]) ⇌ O=[N+]([O-])c1cnc2ccoc2c1 + water (O): -28.4 | -27.1
- Nc1nc(C2CC2)cs1 + chlorine (ClCl) ⇌ Nc1nc(C2CC2)c(Cl)s1 + hydrogen chloride (Cl): -26.9 | -26.4
- Nc1nc(C2CC2)cs1 + chlorine (ClCl) ⇌ Nc1nc(C2(Cl)CC2)cs1 + hydrogen chloride (Cl): -27.3 | -26.5
- Nc1nc(C2CC2)cs1 + nitric acid (O[N+](=O)[O-]) ⇌ Nc1nc(C2CC2)c([N+](=O)[O-])s1 + water (O): -29.4 | -27.8
- Nc1nc(C2CC2)cs1 + hydrogen ([H][H]) ⇌ CCCc1csc(N)n1: -37.0 | -29.2